## Computed reaction energies (gas phase, 298.15 K, from a machine-learned potential, ±2 kJ/mol)

reaction	type	reaction enthalpy (kJ/mol)
C=CC1CNCC1Br + [H][H] → CCC1CNCC1Br	hydrogenation of the C=C bond	-127
C=CC1CNCC1Br + C → C=C + CC1CNCC1Br	exchange of groups with methane	24
C=CC1CNCC1Br + Cl → ClCCC1CNCC1Br	addition of hydrogen chloride to the C=C bond	-66
C=CC1CNCC1Br + ClCl → C=CC1CNCC1(Cl)Br + Cl	chlorination of a saturated carbon	-117
C=C(CO)n1ccnc1 + Cl → OCC(CCl)n1ccnc1	addition of hydrogen chloride to the C=C bond	-53
C=C(CO)n1ccnc1 → C=C(C=O)n1ccnc1 + [H][H]	loss of hydrogen from the alcohol	73
C=C(CO)n1ccnc1 + Br → OCC(CBr)n1ccnc1	addition of hydrogen bromide to the C=C bond	-61
C=C(CO)n1ccnc1 + BrBr → OCC(Br)(CBr)n1ccnc1	addition of bromine to the C=C bond	-107